Effects of one substituent, calculated (gas phase, 298.15 K, machine-learned potential, ±3 kJ/mol)

**Bond dissociation enthalpy**

substituent     molecule                          product                                    bond dissociation enthalpy (kJ/mol)
2-thienyl       O=[N+]([O-])c1ccc(CSCc2cccs2)cc1  O=[N+]([O-])c1ccc(CS[CH]c2cccs2)cc1 + [H]  353
dimethylamino   CN(C)CSCc1ccc([N+](=O)[O-])cc1    CN(C)[CH]SCc1ccc([N+](=O)[O-])cc1 + [H]    370
dihydroxyboryl  O=[N+]([O-])c1ccc(CSCB(O)O)cc1    O=[N+]([O-])c1ccc(CS[CH]B(O)O)cc1 + [H]    373
methyl          CCSCc1ccc([N+](=O)[O-])cc1        C[CH]SCc1ccc([N+](=O)[O-])cc1 + [H]        392
H               CSCc1ccc([N+](=O)[O-])cc1         [CH2]SCc1ccc([N+](=O)[O-])cc1 + [H]        396
acetoxy         CC(=O)OCSCc1ccc([N+](=O)[O-])cc1  CC(=O)O[CH]SCc1ccc([N+](=O)[O-])cc1 + [H]  402

**Deprotonation enthalpy**

substituent     molecule             product                 deprotonation enthalpy (kJ/mol)
4-cyanophenyl   CC(OO)c1ccc(C#N)cc1  CC(O[O-])c1ccc(C#N)cc1  1489
2-oxopropyl     CC(=O)CC(C)OO        CC(=O)CC(C)O[O-]        1506
4-chlorophenyl  CC(OO)c1ccc(Cl)cc1   CC(O[O-])c1ccc(Cl)cc1   1512
dihydroxyboryl  CC(OO)B(O)O          CC(O[O-])B(O)O          1515
allyl           C=CCC(C)OO           C=CCC(C)O[O-]           1534
isopropenyl     C=C(C)C(C)OO         C=C(C)C(C)O[O-]         1535
tert-butyl      CC(OO)C(C)(C)C       CC(O[O-])C(C)(C)C       1539
propynyl        CC#CC(C)OO           CC#CC(C)O[O-]           1542

**Oxidation of the sulfur atom with hydrogen peroxide with OO**

substituent     molecule                    product                             reaction enthalpy (kJ/mol)
4-methylphenyl  CC(=O)CSC(=O)Cc1ccc(C)cc1   CC(=O)CS(=O)C(=O)Cc1ccc(C)cc1 + O   -179
nitro           CC(=O)CSC(=O)C[N+](=O)[O-]  CC(=O)CS(=O)C(=O)C[N+](=O)[O-] + O  -178
cyanomethyl     CC(=O)CSC(=O)CCC#N          CC(=O)CS(=O)C(=O)CCC#N + O          -177
methylsulfonyl  CC(=O)CSC(=O)CS(C)(=O)=O    CC(=O)CS(=O)C(=O)CS(C)(=O)=O + O    -173
methylsulfinyl  CC(=O)CSC(=O)CS(C)=O        CC(=O)CS(=O)C(=O)CS(C)=O + O        -167
H               CC(=O)CSC(C)=O              CC(=O)CS(=O)C(C)=O + O              -166